Geometry (calculated, gas phase, Å, at the energy minimum)

**Fc1ccc(-c2cc(F)no2)cc1, C9H5F2NO**

Rotational constants (GHz): 3.267, 0.352, 0.318

18
Fc1ccc(-c2cc(F)no2)cc1
N 0.87 -3.32 0.84
C 0.04 0.95 -0.97
C 1.04 -1.98 -1.00
C -1.15 1.83 1.39
C -1.04 2.66 0.29
H -0.38 2.93 -1.73
C -0.65 0.53 1.30
F 1.82 -4.27 -0.98
H -1.61 2.19 2.30
C -0.45 2.25 -0.89
H 0.50 0.62 -1.89
H -0.73 -0.14 2.14
C -0.06 0.08 0.12
H 1.27 -1.67 -2.00
F -1.51 3.91 0.38
O 0.34 -2.06 1.11
C 0.45 -1.28 0.01
C 1.26 -3.23 -0.40

**CC[C@@H]1CC[C@@H](COC)C1, C9H18O**

Rotational constants (GHz): 1.928, 0.791, 0.653

28
CC[C@@H]1CC[C@@H](COC)C1
C 1.90 0.19 -0.71
H 0.58 1.74 -2.61
H 0.42 1.27 0.39
C 0.43 2.10 -1.59
H -1.39 -0.43 3.72
H 2.73 0.78 -0.31
C -0.44 -0.22 -0.90
H -0.95 3.67 -2.14
H -1.59 -2.26 0.68
H -2.41 -1.54 2.79
H -1.73 2.14 -1.74
O -0.65 -0.90 1.90
H 2.35 -1.89 -0.18
C -0.58 -1.95 0.96
H 1.73 -0.90 1.14
C 0.19 -1.48 -0.26
C 1.65 -1.10 0.07
H 1.24 2.81 -1.39
H -0.92 -2.13 3.54
H 0.17 -2.30 -0.97
H -1.43 -0.01 -0.50
H -1.08 3.16 -0.46
H -0.08 -2.82 1.41
H -0.54 -0.36 -1.98
C -0.91 2.81 -1.48
C 0.56 0.92 -0.64
C -1.38 -1.28 3.04
H 2.13 -0.04 -1.76

**NC[C@@H](CCl)[C@@H]1CO1, C5H10ClNO**

Rotational constants (GHz): 2.660, 1.022, 0.816

18
NC[C@@H](CCl)[C@@H]1CO1
H -3.19 1.02 -0.42
O -1.66 0.28 -1.69
H 1.91 -1.19 -0.60
N 1.95 0.92 -0.24
Cl 1.32 -1.58 2.15
H 1.07 -0.18 -1.78
C -0.03 -0.51 0.01
H 2.59 1.27 -0.94
H -0.43 -1.49 -0.26
H -0.84 -0.67 2.01
H -0.73 1.56 -0.28
H -2.80 -0.77 -0.24
C 0.10 -0.42 1.52
H 2.51 0.72 0.58
C 1.29 -0.29 -0.71
C -1.04 0.53 -0.43
H 0.42 0.57 1.83
C -2.46 0.22 -0.51

**CN[C@@]1(CO)CC[C@@](C)(P(C)C)CC[C@H]1CCc1ncn[nH]1, C16H31N4OP**

Rotational constants (GHz): 0.422, 0.153, 0.133

53
CN[C@@]1(CO)CC[C@@](C)(P(C)C)CC[C@H]1CCc1ncn[nH]1
H 4.80 -3.34 -0.38
H -1.19 -0.89 1.96
C -2.79 -0.54 -2.02
H 3.95 0.33 -1.07
H -1.39 2.69 -0.05
H 1.41 0.26 -1.50
C -0.80 0.86 0.97
H -1.40 1.54 3.58
C -1.58 2.19 0.90
C 2.13 -3.27 0.81
H 1.36 -3.13 1.56
N -2.83 1.21 -3.82
H 0.69 1.97 2.03
N -3.39 1.89 -1.82
C 2.42 -0.40 0.29
P 3.37 -1.90 0.90
H 0.03 -1.75 0.31
H -0.34 -1.68 -1.39
H 4.26 0.72 0.63
C -2.38 -0.54 -0.55
C 1.47 -0.65 -0.90
C 0.04 -1.08 -0.56
H -3.08 1.26 1.63
H 1.67 -3.37 -0.18
H -3.72 -1.10 -2.15
H 1.92 -1.40 -1.56
C -3.15 2.54 -3.78
O -2.99 2.02 1.03
H -3.13 -0.02 0.02
H 3.76 -2.44 -1.49
H 2.38 0.47 2.24
H -3.13 3.17 -4.65
C -0.97 0.06 -0.35
C 4.36 -2.37 -0.58
C 0.67 1.26 1.20
H -2.05 -1.02 -2.65
H 0.01 0.48 3.66
C -3.00 0.84 -2.56
H 3.03 1.60 -0.28
N -1.40 0.09 2.07
H -1.23 2.85 1.70
H -3.53 1.95 -0.82
H -2.39 -1.57 -0.19
C 1.65 0.13 1.50
H 1.00 1.83 0.32
H 2.66 -4.19 1.04
C 3.48 0.62 -0.13
H 1.11 -0.69 1.99
C -1.06 0.52 3.43
H -0.80 0.79 -1.15
N -3.49 3.00 -2.60
H 5.17 -1.66 -0.74
H -1.59 -0.12 4.13